# Computed reaction enthalpies from bond strengths (gas phase, 298.15 K, bond dissociation enthalpies in kcal/mol, ±0.5 kcal/mol)

C=C(C)C(C)(O)C#N + ammonia (N) -> C=C(C)N + CC(O)C#N: ΔH 5.6 kcal/mol
  broken: C-C in C=C(C)C(C)(O)C#N 84.6, N-H in ammonia (N) 107.2
  formed: C-N in C=C(C)N 101.0, C-H in CC(O)C#N 85.2

NCCC=CC1CC1 + hydrogen peroxide (OO) -> ethanolamine (NCCO) + OC=CC1CC1: ΔH -54.6 kcal/mol
  broken: C-C in NCCC=CC1CC1 101.5, O-O in hydrogen peroxide (OO) 50.1
  formed: C-O in ethanolamine (NCCO) 96.7, C-O in OC=CC1CC1 109.5

CC(C)(C)CSCC=O + hydrogen ([H][H]) -> CSCC=O + isobutane (CC(C)C): ΔH -6.8 kcal/mol
  broken: C-C in CC(C)(C)CSCC=O 80.7, H-H in hydrogen ([H][H]) 104.1
  formed: C-H in CSCC=O 94.8, C-H in isobutane (CC(C)C) 96.8

C1=NC1C1CCC1 + hydrogen chloride (Cl) -> chlorocyclobutane (ClC1CCC1) + C1=NC1: ΔH 7.7 kcal/mol
  broken: C-C in C1=NC1C1CCC1 95.1, Cl-H in hydrogen chloride (Cl) 103.0
  formed: C-Cl in chlorocyclobutane (ClC1CCC1) 87.2, C-H in C1=NC1 103.2